Relaxed molecules: calculated positions (Å); atoms in the order of the SMILES, hydrogens last

atom x y z
C1 -1.158 1.791 -1.470
O2 -0.028 1.225 -0.791
C3 -0.325 0.201 0.013
O4 -1.435 -0.243 0.165
C5 0.899 -0.302 0.740
C6 0.772 -1.778 1.015
F7 0.839 -2.460 -0.166
Cl8 2.094 -2.330 2.059
H9 -1.640 1.037 -2.087
H10 -0.757 2.591 -2.081
H11 -1.874 2.176 -0.750
H12 0.971 0.236 1.685
H13 1.800 -0.107 0.166
H14 -0.162 -2.036 1.502

SMILES: COC(=O)C[C@@H](F)Cl


atom x y z
C1 2.849 1.125 0.551
C2 1.538 0.938 0.685
C3 0.617 0.636 -0.470
N4 -0.155 -0.576 -0.293
C5 0.521 -1.756 -0.066
C6 0.035 -2.808 0.594
O7 -1.205 -2.674 1.232
C8 -2.073 -3.675 1.013
F9 -3.174 -3.418 1.693
F10 -2.390 -3.805 -0.275
F11 -1.595 -4.857 1.416
C12 -0.371 1.778 -0.611
O13 -1.459 1.792 -0.097
O14 0.138 2.778 -1.332
C15 -0.707 3.933 -1.424
H16 3.322 1.086 -0.422
H17 3.479 1.325 1.404
H18 1.067 0.975 1.661
H19 1.204 0.574 -1.388
H20 -0.993 -0.439 0.255
H21 1.511 -1.835 -0.493
H22 0.550 -3.744 0.725
H23 -0.908 4.328 -0.433
H24 -1.646 3.672 -1.904
H25 -0.154 4.649 -2.020

SMILES: C=C[C@@H](N/C=C\OC(F)(F)F)C(=O)OC


atom x y z
C1 -0.405 1.793 -3.154
C2 -0.284 0.671 -2.131
C3 -1.548 -0.180 -2.115
C4 -0.004 1.252 -0.752
C5 0.412 0.243 0.287
O6 0.764 -0.888 -0.023
C7 0.401 0.708 1.689
C8 0.244 -0.088 2.757
C9 0.061 -1.576 2.756
C10 1.405 -2.281 2.936
O11 1.752 -2.770 3.975
O12 2.178 -2.301 1.849
H13 0.508 2.387 -3.205
H14 -1.227 2.464 -2.896
H15 -0.603 1.393 -4.147
H16 0.559 0.034 -2.402
H17 -2.413 0.431 -1.848
H18 -1.469 -0.998 -1.402
H19 -1.736 -0.610 -3.098
H20 0.811 1.984 -0.798
H21 -0.874 1.801 -0.379
H22 0.466 1.778 1.839
H23 0.238 0.381 3.733
H24 -0.390 -1.910 1.823
H25 -0.563 -1.872 3.593
H26 1.717 -1.850 1.114

SMILES: CC(C)CC(=O)/C=C\CC(=O)O


atom x y z
N1 -1.213 3.507 -1.041
C2 -1.344 2.626 -0.305
C3 -1.518 1.487 0.591
C4 -2.121 0.263 -0.103
O5 -2.968 -0.383 0.466
C6 -1.561 -0.154 -1.444
C7 -0.586 -1.331 -1.254
C8 0.543 -0.969 -0.327
C9 0.564 -1.439 0.985
C10 1.558 -1.030 1.871
C11 2.542 -0.142 1.452
C12 2.533 0.327 0.141
C13 1.541 -0.085 -0.740
H14 -0.535 1.194 0.971
H15 -2.152 1.756 1.432
H16 -1.052 0.679 -1.925
H17 -2.396 -0.465 -2.071
H18 -1.138 -2.181 -0.854
H19 -0.199 -1.616 -2.232
H20 -0.207 -2.121 1.317
H21 1.561 -1.402 2.885
H22 3.313 0.179 2.137
H23 3.298 1.014 -0.194
H24 1.536 0.289 -1.756

SMILES: N#CCC(=O)CCc1ccccc1


atom x y z
O1 -3.747 0.715 1.445
N2 -3.132 -0.240 0.995
O3 -3.587 -1.366 0.861
C4 -1.742 -0.017 0.584
C5 -1.015 -1.079 0.079
C6 0.304 -0.879 -0.312
C7 0.852 0.391 -0.182
O8 2.148 0.730 -0.529
C9 2.981 -0.191 -1.059
F10 2.519 -0.693 -2.204
F11 4.127 0.410 -1.296
F12 3.200 -1.213 -0.234
C13 0.114 1.454 0.326
C14 -1.198 1.252 0.715
H15 -1.476 -2.050 -0.006
H16 0.872 -1.705 -0.705
H17 0.580 2.424 0.409
H18 -1.798 2.055 1.113

SMILES: O=[N+]([O-])c1ccc(OC(F)(F)F)cc1


atom x y z
N1 -0.806 -2.776 2.405
C2 -0.338 -1.594 2.384
C3 -1.141 -0.460 1.817
C4 -0.508 0.066 0.552
C5 -0.455 -0.751 -0.580
C6 0.122 -0.299 -1.756
C7 0.654 0.982 -1.781
N8 1.264 1.473 -3.022
O9 1.758 2.591 -3.008
O10 1.244 0.733 -3.995
C11 0.628 1.815 -0.675
C12 0.041 1.344 0.493
H13 -0.127 -3.421 2.804
H14 0.663 -1.342 2.744
H15 -1.206 0.343 2.553
H16 -2.145 -0.829 1.616
H17 -0.870 -1.749 -0.533
H18 0.166 -0.912 -2.642
H19 1.055 2.803 -0.740
H20 0.007 1.984 1.365

SMILES: N=CCc1ccc([N+](=O)[O-])cc1